Calculated enthalpies of isomers (isolated molecules, 298.15 K):

C9H11NO (±0.009 eV)

isomer: relative enthalpy (eV)
- N#CC/C=C/[C@@H](C=O)C1CC1: 0.000
- N#CC/C=C\[C@@H](C=O)C1CC1: 0.036

C8H11NO3 (±0.01 eV)

- NC(=O)[C@@H]1C[C@@H](C2CC2)C(=O)O1: 0.000
- NC(=O)[C@@H]1C[C@H](C2CC2)C(=O)O1: 0.009

C9H13N3O2 (±0.03 eV)

- COc1cc(C(N)=O)nc(N(C)C)c1: 0.000
- O=C(Nc1cocn1)[C@@H]1CCCCN1: 0.139
- COC(=O)CCc1cnc(CN)cn1: 0.234
- CN(CC(=O)O)[C@@H]1CCc2nc[nH]c21: 0.327
- NC(=O)c1c[nH]c(O[C@@H]2CCNC2)c1: 0.415
- c1nc(C[C@H]2O[C@H]3CCC[C@H]3O2)n[nH]1: 0.636
- C=C[C@@H]1Nc2ncoc2C[C@H](OC)N1: 1.741
- CO[C@@H]1C[C@@H]1COc1cnc(N)nc1: 1.890
- c1ncc(OC[C@@H]2CCCCO2)nn1: 1.911
- OCCc1cccc(NN/C=N\O)c1: 2.712
- c1nocc1C/N=N/C1CCOCC1: 3.398
- CN(C)Cc1cccc(N[N+](=O)[O-])c1: 3.840

C9H20N4OSi (±0.011 eV)

- C[C@H](C[Si](C)(C)C)[C@@H](C)Oc1nnn[nH]1: 0.000
- C[C@@H](C[Si](C)(C)C)[C@@H](C)Oc1nnn[nH]1: 0.001